Enthalpies of homolysis, computed (isolated molecules, 298.15 K, ±0.5 kcal/mol)

NC(F)c1ncsn1:

bond: radicals formed; enthalpy of homolysis (kcal/mol)
C-N: [NH2] + F[CH]c1ncsn1; 86.1
C-F: N[CH]c1ncsn1 + [F]; 97.7
C-C: N[CH]F + [c]1ncsn1; 105.1
N-H: [NH]C(F)c1ncsn1 + [H]; 106.7
C-H: N[C](F)c1ncsn1 + [H]; 87.9
C-H: NC(F)c1n[c]sn1 + [H]; 112.9

CCC=CCC#N:

C-C: [CH3] + [CH2]C=CCC#N; 75.7
C-C: [CH2]C + [CH]=CCC#N; 101.9
C-C: [CH]=CCC + [CH2]C#N; 94.8
C-C: [CH2]C=CCC + [C]#N; 106.2
C-H: [CH2]CC=CCC#N + [H]; 101.9
C-H: C[CH]C=CCC#N + [H]; 85.4
C-H: CC[C]=CCC#N + [H]; 109.0
C-H: CCC=[C]CC#N + [H]; 110.4
C-H: CCC=C[CH]C#N + [H]; 81.0

NCC1CCCOC1:

C-N: [NH2] + [CH2]C1CCCOC1; 85.4
C-C: [CH2]N + [CH]1CCCOC1; 82.7
N-H: [NH]CC1CCCOC1 + [H]; 99.5
C-H: N[CH]C1CCCOC1 + [H]; 91.7
C-H: NC[C]1CCCOC1 + [H]; 98.7
C-H: NCC1[CH]CCOC1 + [H]; 99.1
C-H: NCC1C[CH]COC1 + [H]; 100.3
C-H: NCC1CC[CH]OC1 + [H]; 95.9
C-H: NCC1[CH]OCCC1 + [H]; 96.4

C#CCSCS(C)(=O)=O:

C-C: [C]#C + [CH2]SCS(C)(=O)=O; 118.7
C-S: C#C[CH2] + CS(=O)(=O)C[S]; 64.7
C-S: C#CC[S] + [CH2]S(C)(=O)=O; 78.8
C-S: C#CCS[CH2] + C[S](=O)=O; 65.9
C-S: C#CCSC[S](=O)=O + [CH3]; 72.3
C-H: [C]#CCSCS(C)(=O)=O + [H]; 133.7
C-H: C#C[CH]SCS(C)(=O)=O + [H]; 86.2
C-H: C#CCS[CH]S(C)(=O)=O + [H]; 94.5
C-H: C#CCSCS([CH2])(=O)=O + [H]; 104.9

COC(C)Cl:

C-O: [CH3] + CC([O])Cl; 85.4
C-O: C[O] + C[CH]Cl; 88.2
C-C: CO[CH]Cl + [CH3]; 89.9
C-Cl: C[CH]OC + [Cl]; 84.8
C-H: [CH2]OC(C)Cl + [H]; 98.5
C-H: CO[C](C)Cl + [H]; 95.7
C-H: [CH2]C(Cl)OC + [H]; 102.4

CC1CCCNCNC1:

C-C: [CH3] + [CH]1CCCNCNC1; 84.2
C-H: [CH2]C1CCCNCNC1 + [H]; 101.5
C-H: C[C]1CCCNCNC1 + [H]; 93.3
C-H: CC1[CH]CCNCNC1 + [H]; 96.1
C-H: CC1C[CH]CNCNC1 + [H]; 94.2
C-H: CC1CC[CH]NCNC1 + [H]; 90.6
N-H: CC1CCC[N]CNC1 + [H]; 96.6
C-H: CC1CCCN[CH]NC1 + [H]; 89.5
N-H: CC1CCCNC[N]C1 + [H]; 92.6
C-H: CC1[CH]NCNCCC1 + [H]; 92.4

CCc1cc(F)on1:

C-C: [CH3] + [CH2]c1cc(F)on1; 81.4
C-C: [CH2]C + Fc1c[c]no1; 108.9
C-F: CCc1c[c]on1 + [F]; 129.1
C-H: [CH2]Cc1cc(F)on1 + [H]; 101.9
C-H: C[CH]c1cc(F)on1 + [H]; 90.5
C-H: CCc1[c]c(F)on1 + [H]; 122.5

N#CCC=CC(=O)O:

C-C: [C]#N + [CH2]C=CC(=O)O; 102.8
C-C: [CH2]C#N + [CH]=CC(=O)O; 94.9
C-C: [CH]=CCC#N + O=[C]O; 105.5
C-O: N#CCC=C[C]=O + [OH]; 109.4
C-H: N#C[CH]C=CC(=O)O + [H]; 81.7
C-H: N#CC[C]=CC(=O)O + [H]; 111.5
C-H: N#CCC=[C]C(=O)O + [H]; 114.4
O-H: N#CCC=CC([O])=O + [H]; 110.5